## Tautomeric equilibria (calculated, gas phase, 298.15 K, ±0.013 to 0.03 eV)

| tautomer A | tautomer B | ΔH (A to B) (eV) | ΔG (A to B) (eV) |
| --- | --- | --- | --- |
| C=C(S)OCCC(C)=O | CC(=O)CCOC(C)=S | -0.638 | -0.625 |
| C=C(O)CCOC(=C)S | CC(=O)CCOC(C)=S | -1.150 | -1.172 |
| CC(=S)OCC=C(C)O | CC(=O)CCOC(C)=S | -0.445 | -0.472 |
| C=C(O)CCOC(C)=S | CC(=O)CCOC(C)=S | -0.512 | -0.527 |
| C=C(O)NCC(=S)OCc1ccc(C)cc1 | CC(=O)NCC(=S)OCc1ccc(C)cc1 | -1.172 | -1.227 |
| CC(O)=NCC(=S)OCc1ccc(C)cc1 | CC(=O)NCC(=S)OCc1ccc(C)cc1 | -0.616 | -0.685 |
| CC(O)=NC=C(S)OCc1ccc(C)cc1 | CC(=O)NCC(=S)OCc1ccc(C)cc1 | -1.011 | -1.034 |
| CC(=O)NC=C(S)OCc1ccc(C)cc1 | CC(=O)NCC(=S)OCc1ccc(C)cc1 | -0.378 | -0.404 |
| CC(=O)NCOC(S)=CC=O | CC(=O)NCOC(=S)CC=O | -0.424 | -0.446 |
| CC(O)=NCOC(S)=CC=O | CC(=O)NCOC(=S)CC=O | -1.002 | -1.053 |
| CC(O)=NCOC(=S)CC=O | CC(=O)NCOC(=S)CC=O | -0.569 | -0.622 |
| CC(=O)NCOC(=S)C=CO | CC(=O)NCOC(=S)CC=O | -0.086 | -0.155 |
| CC(=O)OCOC(S)=CC1CCC1 | CC(=O)OCOC(=S)CC1CCC1 | -0.582 | -0.545 |
| C=C(O)OCOC(S)=CC1CCC1 | CC(=O)OCOC(=S)CC1CCC1 | -1.630 | -1.612 |
| C=C(O)OCOC(=S)CC1CCC1 | CC(=O)OCOC(=S)CC1CCC1 | -1.118 | -1.132 |
| C=C(S)OCB(O)O | CC(=S)OCB(O)O | -0.613 | -0.619 |
| C=C(S)OCBr | CC(=S)OCBr | -0.602 | -0.604 |